Enthalpies of homolysis (computed, gas phase, 298.15 K, ±0.6 kcal/mol)

C#CCOCF:

bond  radicals formed                   enthalpy of homolysis (kcal/mol)
C-C   [C]#C + [CH2]OCF                  121.0
C-O   C#C[CH2] + [O]CF                  70.3
C-O   C#CC[O] + [CH2]F                  95.0
C-F   C#CCO[CH2] + [F] (fluorine atom)  116.5
C-H   [C]#CCOCF + [H] (hydrogen atom)   133.4
C-H   C#C[CH]OCF + [H] (hydrogen atom)  86.9
C-H   C#CCO[CH]F + [H] (hydrogen atom)  100.3

O=C(CC=CCCO)c1nc(B(O)O)c2sc(Br)nc2n1:

bond  radicals formed                                                    enthalpy of homolysis (kcal/mol)
C-C   O=[C]c1nc(B(O)O)c2sc(Br)nc2n1 + [CH2]C=CCCO                        71.9
C-C   [CH2]C(=O)c1nc(B(O)O)c2sc(Br)nc2n1 + [CH]=CCCO                     93.5
C-C   [CH]=CCC(=O)c1nc(B(O)O)c2sc(Br)nc2n1 + [CH2]CO                     102.3
C-C   [CH2]C=CCC(=O)c1nc(B(O)O)c2sc(Br)nc2n1 + [CH2]O                    71.7
C-O   [CH2]CC=CCC(=O)c1nc(B(O)O)c2sc(Br)nc2n1 + [OH] (hydroxyl radical)  94.9
C-C   O=[C]CC=CCCO + OB(O)c1n[c]nc2nc(Br)sc12                            91.8
C-B   O=C(CC=CCCO)c1n[c]c2sc(Br)nc2n1 + O[B]O                            115.1
B-O   O=C(CC=CCCO)c1nc([B]O)c2sc(Br)nc2n1 + [OH] (hydroxyl radical)      154.8
C-Br  O=C(CC=CCCO)c1nc(B(O)O)c2s[c]nc2n1 + [Br] (bromine atom)           77.9
C-H   O=C([CH]C=CCCO)c1nc(B(O)O)c2sc(Br)nc2n1 + [H] (hydrogen atom)      85.2
C-H   O=C(C[C]=CCCO)c1nc(B(O)O)c2sc(Br)nc2n1 + [H] (hydrogen atom)       109.4
C-H   O=C(CC=[C]CCO)c1nc(B(O)O)c2sc(Br)nc2n1 + [H] (hydrogen atom)       108.4
C-H   O=C(CC=C[CH]CO)c1nc(B(O)O)c2sc(Br)nc2n1 + [H] (hydrogen atom)      85.9
C-H   O=C(CC=CC[CH]O)c1nc(B(O)O)c2sc(Br)nc2n1 + [H] (hydrogen atom)      95.7
O-H   [O]CCC=CCC(=O)c1nc(B(O)O)c2sc(Br)nc2n1 + [H] (hydrogen atom)       106.1
O-H   [O]B(O)c1nc(C(=O)CC=CCCO)nc2nc(Br)sc12 + [H] (hydrogen atom)       117.5